# Bonds broken and formed, computed (gas phase, 298.15 K, bond dissociation enthalpies in kJ/mol, from a machine-learned potential, ±2 kJ/mol)

CC(C)(C)c1ccncc1Br + ammonia, N -> NBr + CC(C)(C)c1ccncc1
Broken: Br-C in CC(C)(C)c1ccncc1Br 323.6, N-H in ammonia, N 448.6
Formed: Br-N in NBr 217.8, C-H in CC(C)(C)c1ccncc1 468.7
ΔH = 772.2 - 686.5 = 85.7 kJ/mol